Conformers (computed, isolated molecules, atoms numbered as in the SMILES, hydrogens last, ±0.4 kJ/mol)

C(#Cc1nnn[nH]1)Cc1ccc2ccccc2c1:

| conformer | shape | relative energy (kJ/mol) |
| --- | --- | --- |
| 1 | C1-C8-C9-C10 58° | 0.00 |
| 2 | C1-C8-C9-C10 62° | 0.49 |
| 3 | C1-C8-C9-C10 -64° | 1.94 |
| 4 | C1-C8-C9-C10 -55° | 2.09 |

O=C(Nc1ccn[nH]1)Nc1nnc[nH]1:

| conformer | shape | relative energy (kJ/mol) |
| --- | --- | --- |
| 1 | O1-C2-N3-C4 0°; C2-N3-C4-C5 180°; O1-C2-N9-C10 -179°; C2-N9-C10-N11 -1°; hydrogen bond N3-H···N11 1.89 Å; hydrogen bond N8-H···O1 2.09 Å | 0.00 |
| 2 | O1-C2-N3-C4 0°; C2-N3-C4-C5 180°; O1-C2-N9-C10 0°; C2-N9-C10-N11 -180°; hydrogen bond N8-H···O1 2.10 Å; hydrogen bond N14-H···O1 2.09 Å | 2.14 |
| 3 | O1-C2-N3-C4 -173°; C2-N3-C4-C5 69°; O1-C2-N9-C10 -1°; C2-N9-C10-N11 -180°; hydrogen bond N14-H···O1 2.07 Å | 6.59 |
| 4 | O1-C2-N3-C4 0°; C2-N3-C4-C5 -1°; O1-C2-N9-C10 -180°; C2-N9-C10-N11 0°; hydrogen bond N3-H···N11 1.87 Å | 15.63 |
| 5 | O1-C2-N3-C4 0°; C2-N3-C4-C5 0°; O1-C2-N9-C10 -1°; C2-N9-C10-N11 -179°; hydrogen bond N14-H···O1 2.08 Å | 21.06 |

C[C@@H](CBr)OC(=O)CP(C)C:

| conformer | shape | relative energy (kJ/mol) |
| --- | --- | --- |
| 1 | C1-C2-C3-Br4 60°; C1-C2-O5-C6 157°; C2-O5-C6-O7 1°; O5-C6-C8-P9 96°; C6-C8-P9-C10 -41° | 0.00 |
| 2 | C1-C2-C3-Br4 -175°; C1-C2-O5-C6 84°; C2-O5-C6-O7 -3°; O5-C6-C8-P9 97°; C6-C8-P9-C10 58° | 1.31 |
| 3 | C1-C2-C3-Br4 -175°; C1-C2-O5-C6 85°; C2-O5-C6-O7 -3°; O5-C6-C8-P9 97°; C6-C8-P9-C10 -48° | 1.38 |
| 4 | C1-C2-C3-Br4 61°; C1-C2-O5-C6 158°; C2-O5-C6-O7 2°; O5-C6-C8-P9 94°; C6-C8-P9-C10 76° | 4.30 |
| 5 | C1-C2-C3-Br4 -175°; C1-C2-O5-C6 83°; C2-O5-C6-O7 1°; O5-C6-C8-P9 90°; C6-C8-P9-C10 75° | 4.68 |

CCO/C(=C/OC(F)(F)F)n1nnc(N)n1:

| conformer | shape | relative energy (kJ/mol) |
| --- | --- | --- |
| 1 | C1-C2-O3-C4 -180°; C2-O3-C4-C5 126°; C4-C5-O6-C7 136°; C5-O6-C7-F8 -179°; O3-C4-N11-N12 -41° | 0.00 |
| 2 | C1-C2-O3-C4 174°; C2-O3-C4-C5 9°; C4-C5-O6-C7 128°; C5-O6-C7-F8 58°; O3-C4-N11-N12 -114° | 0.69 |
| 3 | C1-C2-O3-C4 -176°; C2-O3-C4-C5 -4°; C4-C5-O6-C7 130°; C5-O6-C7-F8 62°; O3-C4-N11-N12 -54° | 0.77 |
| 4 | C1-C2-O3-C4 175°; C2-O3-C4-C5 123°; C4-C5-O6-C7 -156°; C5-O6-C7-F8 -61°; O3-C4-N11-N12 -42° | 2.08 |
| 5 | C1-C2-O3-C4 61°; C2-O3-C4-C5 -130°; C4-C5-O6-C7 177°; C5-O6-C7-F8 59°; O3-C4-N11-N12 49° | 2.49 |

CCO/C(=C\OC(F)(F)F)n1nnc(N)n1:

| conformer | shape | relative energy (kJ/mol) |
| --- | --- | --- |
| 1 | C1-C2-O3-C4 -179°; C2-O3-C4-C5 103°; C4-C5-O6-C7 162°; C5-O6-C7-F8 180°; O3-C4-N11-N12 0° | 0.00 |
| 2 | C1-C2-O3-C4 -178°; C2-O3-C4-C5 126°; C4-C5-O6-C7 -166°; C5-O6-C7-F8 60°; O3-C4-N11-N12 137° | 1.52 |
| 3 | C1-C2-O3-C4 -62°; C2-O3-C4-C5 129°; C4-C5-O6-C7 -136°; C5-O6-C7-F8 -58°; O3-C4-N11-N12 135° | 1.71 |
| 4 | C1-C2-O3-C4 63°; C2-O3-C4-C5 65°; C4-C5-O6-C7 -145°; C5-O6-C7-F8 -58°; O3-C4-N11-N12 23° | 3.05 |

CN(C)CC(=O)/C=C/CBr:

| conformer | shape | relative energy (kJ/mol) |
| --- | --- | --- |
| 1 | C1-N2-C4-C5 169°; N2-C4-C5-O6 140°; C4-C5-C7-C8 177°; C7-C8-C9-Br10 115° | 0.00 |
| 2 | C1-N2-C4-C5 64°; N2-C4-C5-O6 -122°; C4-C5-C7-C8 -2°; C7-C8-C9-Br10 -117° | 1.23 |
| 3 | C1-N2-C4-C5 62°; N2-C4-C5-O6 -130°; C4-C5-C7-C8 1°; C7-C8-C9-Br10 117° | 1.64 |
| 4 | C1-N2-C4-C5 68°; N2-C4-C5-O6 -141°; C4-C5-C7-C8 -178°; C7-C8-C9-Br10 2° | 3.13 |
| 5 | C1-N2-C4-C5 -65°; N2-C4-C5-O6 -1°; C4-C5-C7-C8 2°; C7-C8-C9-Br10 117° | 6.97 |